**Calculated electron affinities of radicals (isolated molecules, 298.15 K, ±0.5 kcal/mol)**

radical,anion,electron affinity (kcal/mol)
COc1nc([NH])c(C)[nH]1,COc1nc([NH-])c(C)[nH]1,17.1
[NH]CCOC(=O)NCc1ccccc1,[NH-]CCOC(=O)NCc1ccccc1,31.5
CN(CC[NH])C(=O)CS(C)(=O)=O,CN(CC[NH-])C(=O)CS(C)(=O)=O,37.2
COC1=NC(N)=C(C)[N]1,COc1nc(N)c(C)[n-]1,37.4
[CH2]C(=O)c1ccccc1OC,[CH2-]C(=O)c1ccccc1OC,45.8
CSC1[CH]C(=O)OC1,CSC1[CH-]C(=O)OC1,51.5
[CH2]C(=O)Nc1cc2cccc(C(C)C)c2[nH]1,[CH2-]C(=O)Nc1cc2cccc(C(C)C)c2[nH]1,54.8
[CH2]S(=O)(=O)CC(=O)N(C)CCN,[CH2-]S(=O)(=O)CC(=O)N(C)CCN,55.4
CC(=O)[N]c1cc2cccc(C(C)C)c2[nH]1,CC(=O)[N-]c1cc2cccc(C(C)C)c2[nH]1,60.5
CC(=O)NC1=Cc2cccc(C(C)C)c2[N]1,CC(=O)Nc1cc2cccc(C(C)C)c2[n-]1,61.1
NCCOC(=O)[N]Cc1ccccc1,NCCOC(=O)[N-]Cc1ccccc1,67.2
CN(CCN)C(=O)[CH]S(C)(=O)=O,CN(CCN)C(=O)[CH-]S(C)(=O)=O,67.9
C=COS([O])(=O)=O,C=COS(=O)(=O)[O-],116.9